# Conformers (calculated, gas phase, atoms numbered as in the SMILES, hydrogens last, from a machine-learned potential, ±0.004 eV)

## O=C(O)[C@@H]1CC[C@@H](CF)CC1

conformer	shape	energy above the lowest (eV)
1	O1-C2-O3-H12 1°; O1-C2-C4-C5 13°; C6-C7-C8-F9 -176°; C2 on C4 equatorial; C8 on C7 equatorial	0.000
2	O1-C2-O3-H12 0°; O1-C2-C4-C5 -118°; C6-C7-C8-F9 -176°; C2 on C4 equatorial; C8 on C7 equatorial	0.030
3	O1-C2-O3-H12 -1°; O1-C2-C4-C5 -10°; C6-C7-C8-F9 -61°; C2 on C4 axial; C8 on C7 axial	0.100
4	O1-C2-O3-H12 -179°; O1-C2-C4-C5 21°; C6-C7-C8-F9 62°; C2 on C4 equatorial; C8 on C7 equatorial	0.221
5	O1-C2-O3-H12 -1°; O1-C2-C4-C5 95°; C6-C7-C8-F9 -64°	0.240

## O=C(O)[C@@H]1CC[C@@H](Oc2ccccc2)CC1

conformer	shape	energy above the lowest (eV)
1	O1-C2-O3-H17 1°; O1-C2-C4-C5 16°; C6-C7-O8-C9 -78°; C7-O8-C9-C10 -2°; C2 on C4 equatorial; O8 on C7 equatorial	0.000
2	O1-C2-O3-H17 -1°; O1-C2-C4-C5 101°; C6-C7-O8-C9 -76°; C7-O8-C9-C10 175°; C2 on C4 equatorial; O8 on C7 equatorial	0.001
3	O1-C2-O3-H17 0°; O1-C2-C4-C5 -118°; C6-C7-O8-C9 61°; C7-O8-C9-C10 -94°; C2 on C4 equatorial; O8 on C7 equatorial	0.180
4	O1-C2-O3-H17 0°; O1-C2-C4-C5 11°; C6-C7-O8-C9 -76°; C7-O8-C9-C10 0°	0.202
5	O1-C2-O3-H17 -1°; O1-C2-C4-C5 111°; C6-C7-O8-C9 -73°; C7-O8-C9-C10 -6°	0.232

## O=C(O)[C@@H]1CC[C@@H](c2ccc(Cl)cc2)CC1

conformer	shape	energy above the lowest (eV)
1	O1-C2-O3-H17 1°; O1-C2-C4-C5 15°; C6-C7-C8-C9 -118°; C2 on C4 equatorial; C8 on C7 equatorial	0.000
2	O1-C2-O3-H17 0°; O1-C2-C4-C5 -119°; C6-C7-C8-C9 -118°; C2 on C4 equatorial; C8 on C7 equatorial	0.028
3	O1-C2-O3-H17 -179°; O1-C2-C4-C5 20°; C6-C7-C8-C9 62°; C2 on C4 equatorial; C8 on C7 equatorial	0.222
4	O1-C2-O3-H17 0°; O1-C2-C4-C5 115°; C6-C7-C8-C9 65°	0.253
5	O1-C2-O3-H17 180°; O1-C2-C4-C5 -118°; C6-C7-C8-C9 62°; C2 on C4 equatorial; C8 on C7 equatorial	0.261